# Conformers, computed (isolated molecules, atoms numbered as in the SMILES, hydrogens last, ±0.1 kcal/mol)

## O=C(O[C@@]1(C(F)(F)F)CCCS1)[C@@H]1C[C@@H]2CCCC[C@@H]2N1

| conformer | shape | energy above the lowest (kcal/mol) |
| --- | --- | --- |
| 1 | O1-C2-O3-C4 4°; C2-O3-C4-C5 178°; O3-C4-C5-F6 174°; O1-C2-C13-C14 109°; C14 on C15 equatorial; N21 on C20 axial; hydrogen bond N21-H···O1 2.21 Å | 0.00 |
| 2 | O1-C2-O3-C4 -6°; C2-O3-C4-C5 79°; O3-C4-C5-F6 -76°; O1-C2-C13-C14 101°; C14 on C15 equatorial; N21 on C20 axial; hydrogen bond N21-H···O1 2.23 Å | 2.08 |
| 3 | O1-C2-O3-C4 -5°; C2-O3-C4-C5 -84°; O3-C4-C5-F6 177°; O1-C2-C13-C14 115°; C14 on C15 axial; N21 on C20 equatorial | 3.32 |
| 4 | O1-C2-O3-C4 3°; C2-O3-C4-C5 179°; O3-C4-C5-F6 55°; O1-C2-C13-C14 97° | 4.32 |

## O=C(O[C@@]1(C(F)(F)F)CCCS1)[C@@H]1C[C@@H]2CCCC[C@H]2N1

| conformer | shape | energy above the lowest (kcal/mol) |
| --- | --- | --- |
| 1 | O1-C2-O3-C4 4°; C2-O3-C4-C5 178°; O3-C4-C5-F6 -65°; O1-C2-C13-C14 114°; C14 on C15 equatorial; N21 on C20 equatorial | 0.00 |
| 2 | O1-C2-O3-C4 3°; C2-O3-C4-C5 179°; O3-C4-C5-F6 174°; O1-C2-C13-C14 118°; C14 on C15 equatorial; N21 on C20 equatorial | 0.02 |
| 3 | O1-C2-O3-C4 6°; C2-O3-C4-C5 177°; O3-C4-C5-F6 -65°; O1-C2-C13-C14 -17°; C14 on C15 equatorial; N21 on C20 equatorial | 1.88 |
| 4 | O1-C2-O3-C4 -4°; C2-O3-C4-C5 80°; O3-C4-C5-F6 164°; O1-C2-C13-C14 113°; C14 on C15 equatorial; N21 on C20 equatorial | 2.15 |

## O=C(O[C@@]1(C(F)(F)F)CCCS1)[C@H]1C[C@@H]2CCCC[C@@H]2N1

| conformer | shape | energy above the lowest (kcal/mol) |
| --- | --- | --- |
| 1 | O1-C2-O3-C4 8°; C2-O3-C4-C5 176°; O3-C4-C5-F6 174°; O1-C2-C13-C14 -110°; C14 on C15 equatorial; N21 on C20 axial | 0.00 |
| 2 | O1-C2-O3-C4 4°; C2-O3-C4-C5 178°; O3-C4-C5-F6 -65°; O1-C2-C13-C14 88°; C14 on C15 equatorial; N21 on C20 axial | 1.68 |
| 3 | O1-C2-O3-C4 -2°; C2-O3-C4-C5 180°; O3-C4-C5-F6 174°; O1-C2-C13-C14 -31°; C14 on C15 equatorial; N21 on C20 axial | 2.50 |
| 4 | O1-C2-O3-C4 3°; C2-O3-C4-C5 179°; O3-C4-C5-F6 174°; O1-C2-C13-C14 102°; C14 on C15 axial; N21 on C20 equatorial | 3.42 |
| 5 | O1-C2-O3-C4 8°; C2-O3-C4-C5 175°; O3-C4-C5-F6 -65°; O1-C2-C13-C14 -114° | 3.61 |

## O=C(O[C@@]1(C(F)(F)F)CCCS1)[C@H]1C[C@@H]2CCCC[C@H]2N1

| conformer | shape | energy above the lowest (kcal/mol) |
| --- | --- | --- |
| 1 | O1-C2-O3-C4 7°; C2-O3-C4-C5 176°; O3-C4-C5-F6 -65°; O1-C2-C13-C14 -100°; C14 on C15 equatorial; N21 on C20 equatorial; hydrogen bond N21-H···O1 2.21 Å | 0.00 |
| 2 | O1-C2-O3-C4 10°; C2-O3-C4-C5 -175°; O3-C4-C5-F6 63°; O1-C2-C13-C14 -101°; C14 on C15 equatorial; N21 on C20 equatorial; hydrogen bond N21-H···O1 2.22 Å | 1.20 |
| 3 | O1-C2-O3-C4 -3°; C2-O3-C4-C5 -180°; O3-C4-C5-F6 55°; O1-C2-C13-C14 -12°; C14 on C15 equatorial; N21 on C20 equatorial | 1.26 |
| 4 | O1-C2-O3-C4 1°; C2-O3-C4-C5 78°; O3-C4-C5-F6 48°; O1-C2-C13-C14 -103°; C14 on C15 equatorial; N21 on C20 equatorial; hydrogen bond N21-H···O1 2.20 Å | 2.49 |
| 5 | O1-C2-O3-C4 1°; C2-O3-C4-C5 -110°; O3-C4-C5-F6 -58°; O1-C2-C13-C14 -106°; C14 on C15 equatorial; N21 on C20 equatorial; hydrogen bond N21-H···O1 2.18 Å | 4.83 |

## COC(=O)[C@@H](F)NC(=O)c1ccccc1

| conformer | shape | energy above the lowest (kcal/mol) |
| --- | --- | --- |
| 1 | C1-O2-C3-O4 2°; O2-C3-C5-F6 76°; C3-C5-N7-C8 149°; C5-N7-C8-O9 -1°; N7-C8-C10-C11 160° | 0.00 |
| 2 | C1-O2-C3-O4 -2°; O2-C3-C5-F6 -76°; C3-C5-N7-C8 146°; C5-N7-C8-O9 -7°; N7-C8-C10-C11 156° | 1.81 |
| 3 | C1-O2-C3-O4 2°; O2-C3-C5-F6 75°; C3-C5-N7-C8 142°; C5-N7-C8-O9 -164°; N7-C8-C10-C11 40° | 2.85 |

## CC(=O)N[C@@]1(/N=C(/O)COC(=O)c2ncns2)CCCCSC1

| conformer | shape | energy above the lowest (kcal/mol) |
| --- | --- | --- |
| 1 | C1-C2-N4-C5 -170°; C2-N4-C5-N6 175°; N4-C5-N6-C7 79°; N6-C7-O8-H28 -2°; N6-C7-C9-O10 -41° | 0.00 |
| 2 | C1-C2-N4-C5 172°; C2-N4-C5-N6 64°; N4-C5-N6-C7 32°; N6-C7-O8-H28 2°; N6-C7-C9-O10 156° | 2.01 |
| 3 | C1-C2-N4-C5 172°; C2-N4-C5-N6 -61°; N4-C5-N6-C7 104°; N6-C7-O8-H28 2°; N6-C7-C9-O10 64° | 2.30 |